## Enthalpies of isomers of C8H10O2, calculated (gas phase, 298.15 K, machine-learned potential, ±0.8 kJ/mol)

isomer,ΔH relative to the lowest isomer listed (kJ/mol)
CC#C/C=C(\C)C(=O)OC,0
CC#C/C=C(/C)C(=O)OC,15